# Reaction energies, calculated (isolated molecules, 298.15 K, machine-learned potential, ±0.03 eV)

reaction: heat of reaction (eV)
- CN(C[N+](=O)[O-])c1ccco1 + ClCl (chlorine) = CN(C[N+](=O)[O-])c1occc1Cl + Cl (hydrogen chloride): -1.065
- OB(O)CCOC1CC1 + ClCl (chlorine) = OB(O)C(Cl)COC1CC1 + Cl (hydrogen chloride): -1.306
- CSCNc1cccc(C)c1 + ClCl (chlorine) = CSCNc1cc(C)ccc1Cl + Cl (hydrogen chloride): -1.329
- C#CN(O)c1ccco1 + O[N+](=O)[O-] (nitric acid) = C#CN(O)c1ccc([N+](=O)[O-])o1 + O (water): -1.028